Bond dissociation enthalpies (calculated, gas phase, 298.15 K, some bonds left out, ±0.019 eV):

O=NCCC1CO1:

bond: radicals formed, bond dissociation enthalpy (eV)
C-N: [N]=O + [CH2]CC1CO1, 1.743
C-C: [CH2]N=O + [CH2]C1CO1, 2.515
C-C: [CH2]CN=O + [CH]1CO1, 4.117
C-H: O=N[CH]CC1CO1 + [H], 3.008
C-H: O=NC[CH]C1CO1 + [H], 4.145
C-H: O=NCC[C]1CO1 + [H], 4.453
C-H: O=NCCC1[CH]O1 + [H], 4.510

O=NCCCCO:

C-N: [N]=O + [CH2]CCCO, 1.760
C-C: [CH2]N=O + [CH2]CCO, 2.620
C-C: [CH2]CN=O + [CH2]CO, 3.838
C-C: [CH2]CCN=O + [CH2]O, 3.762
C-O: [CH2]CCCN=O + [OH], 4.095
C-H: O=N[CH]CCCO + [H], 3.040
C-H: O=NCC[CH]CO + [H], 4.355
C-H: O=NCCC[CH]O + [H], 4.116
O-H: [O]CCCCN=O + [H], 4.574

O=NCCCO:

C-N: [N]=O + [CH2]CCO, 1.754
C-C: [CH2]N=O + [CH2]CO, 2.625
C-C: [CH2]CN=O + [CH2]O, 3.709
C-O: [CH2]CCN=O + [OH], 4.098
C-H: O=N[CH]CCO + [H], 2.994
C-H: O=NC[CH]CO + [H], 4.260
C-H: O=NCC[CH]O + [H], 4.127
O-H: [O]CCCN=O + [H], 4.573

O=NCCF:

C-N: [N]=O + [CH2]CF, 1.701
C-C: [CH2]N=O + [CH2]F, 2.645
C-F: [CH2]CN=O + [F], 4.777
C-H: O=N[CH]CF + [H], 3.061
C-H: O=NC[CH]F + [H], 4.245

O=NCCO:

C-N: [N]=O + [CH2]CO, 1.769
C-C: [CH2]N=O + [CH2]O, 2.506
C-O: [CH2]CN=O + [OH], 4.055
C-H: O=N[CH]CO + [H], 3.060
C-H: O=NC[CH]O + [H], 4.066
O-H: [O]CCN=O + [H], 4.673

O=NCCc1ccco1:

C-N: [N]=O + [CH2]Cc1ccco1, 1.768
C-C: [CH2]N=O + [CH2]c1ccco1, 1.955
C-C: [CH2]CN=O + [c]1ccco1, 4.810
C-H: O=N[CH]Cc1ccco1 + [H], 3.027
C-H: O=NC[CH]c1ccco1 + [H], 3.689
C-H: O=NCCc1[c]cco1 + [H], 5.204
C-H: O=NCCc1c[c]co1 + [H], 5.200
C-H: O=NCCc1cc[c]o1 + [H], 5.200

O=NCCc1cccs1:

C-N: [N]=O + [CH2]Cc1cccs1, 1.738
C-C: [CH2]N=O + [CH2]c1cccs1, 1.963
C-C: [CH2]CN=O + [c]1cccs1, 4.615
C-H: O=N[CH]Cc1cccs1 + [H], 3.009
C-H: O=NC[CH]c1cccs1 + [H], 3.661
C-H: O=NCCc1[c]ccs1 + [H], 5.003
C-H: O=NCCc1c[c]cs1 + [H], 5.005
C-H: O=NCCc1cc[c]s1 + [H], 5.108

C#CC(C)N=[N+]=[N-]:

C-C: [C]#C + C[CH]N=[N+]=[N-], 4.907
C-C: C#C[CH]N=[N+]=[N-] + [CH3], 3.132
C-N: C#C[CH]C + [N]=[N+]=[N-], 2.570
C-H: [C]#CC(C)N=[N+]=[N-] + [H], 5.790
C-H: C#C[C](C)N=[N+]=[N-] + [H], 3.475
C-H: C#CC([CH2])N=[N+]=[N-] + [H], 4.483